# Calculated tautomeric equilibria (gas phase, 298.15 K, ±1.4 to 4 kJ/mol)

tautomer A	tautomer B	ΔH (A to B) (kJ/mol)	ΔG (A to B) (kJ/mol)
O=CC(F)C=CS	OC=C(F)C=CS	7.6	7.0
O=CC(F)C=CS	O=CC(F)CC=S	6.5	3.3
O=CC(F)C=CS	OC=C(F)CC=S	31.0	29.6
Cc1cocc1O	CC1=COCC1=O	-25.5	-25.5
O=C(O)CC1=CC1F	OC(O)=CC1=CC1F	58.9	63.2
OC(=CC1CCC1)Cc1ccc(F)cc1	OC(=Cc1ccc(F)cc1)CC1CCC1	-13.1	-12.2
OC(=CC1CCC1)Cc1ccc(F)cc1	O=C(Cc1ccc(F)cc1)CC1CCC1	-45.3	-45.1
NCN1CCC(Cl)CC1=O	NCN1CCC(Cl)C=C1O	92.1	94.1
NCC(=O)NCc1ccccc1	NCC(O)=NCc1ccccc1	57.3	57.7
NCC(=O)NCc1ccccc1	NC=C(O)NCc1ccccc1	91.7	93.5
NCC(=O)NCc1ccccc1	N=CC(O)NCc1ccccc1	96.8	97.8
COCNN(CCc1ccnnc1)COC(=O)c1nnc(NO)s1	COCNN(CCc1ccnnc1)COC(O)=C1NN=C(N=O)S1	183.6	187.8
COCNN(CCc1ccnnc1)COC(=O)c1nnc(NO)s1	COCNN(CCc1ccnnc1)COC(=O)c1n[nH]c(=NO)s1	6.2	7.1
COCNN(CCc1ccnnc1)COC(=O)c1nnc(NO)s1	COCNN(CCc1ccnnc1)COC(=O)C1=NNC(N=O)S1	106.7	110.4
COCNN(CCc1ccnnc1)COC(=O)c1nnc(NO)s1	COCNN(CCc1ccnnc1)COC(=O)C1NN=C(N=O)S1	111.5	115.2